## Conformers (computed, isolated molecules, atoms numbered as in the SMILES, hydrogens last, ±0.004 eV)

### C#C/C(C)=C/COC

| conformer | shape | ΔE (eV) |
| --- | --- | --- |
| 1 | C3-C5-C6-O7 120°; C5-C6-O7-C8 -71° | 0.000 |
| 2 | C3-C5-C6-O7 -133°; C5-C6-O7-C8 -177° | 0.015 |
| 3 | C3-C5-C6-O7 64°; C5-C6-O7-C8 66° | 0.026 |

### C#C/C(C)=C/SC

| conformer | shape | ΔE (eV) |
| --- | --- | --- |
| 1 | C3-C5-S6-C7 164° | 0.000 |
| 2 | C3-C5-S6-C7 -179° | 0.003 |

### C#C/C(C)=C/c1ccc(OC)cc1

| conformer | shape | ΔE (eV) |
| --- | --- | --- |
| 1 | C3-C5-C6-C7 145°; C8-C9-O10-C11 180° | 0.000 |
| 2 | C3-C5-C6-C7 -37°; C8-C9-O10-C11 -179° | 0.001 |

### C#C/C(C)=C\c1ccc(OC)cc1

| conformer | shape | ΔE (eV) |
| --- | --- | --- |
| 1 | C3-C5-C6-C7 -4°; C8-C9-O10-C11 -179° | 0.000 |
| 2 | C3-C5-C6-C7 -8°; C8-C9-O10-C11 -1° | 0.001 |

### C#C/C=C(\C)B(O)O

| conformer | shape | ΔE (eV) |
| --- | --- | --- |
| 1 | C3-C4-B6-O7 179°; C4-B6-O7-H14 0°; C4-B6-O8-H15 180° | 0.000 |
| 2 | C3-C4-B6-O7 179°; C4-B6-O7-H14 -180°; C4-B6-O8-H15 0° | 0.027 |
| 3 | C3-C4-B6-O7 -178°; C4-B6-O7-H14 180°; C4-B6-O8-H15 -180° | 0.107 |

### C#C/C=C(/C)C(=O)O

| conformer | shape | ΔE (eV) |
| --- | --- | --- |
| 1 | C3-C4-C6-O7 179°; C4-C6-O8-H14 -180° | 0.000 |
| 2 | C3-C4-C6-O7 0°; C4-C6-O8-H14 180° | 0.010 |
| 3 | C3-C4-C6-O7 180°; C4-C6-O8-H14 0° | 0.018 |